A distorted molecule, calculated positions (Å), displacements from the relaxed shape (Å), forces (eV/Å, ±0.009) and work on the way back, half of force times distance (eV). Atoms in the order of the SMILES, hydrogens last

CO[C@](O)(CF)c1ccc(C(F)(F)F)cc1

atom x y z dx dy dz Fx Fy Fz work
C1 -1.809 1.751 1.660 0.000 0.000 0.000 -0.036 0.001 0.014 0.000
O2 -2.055 0.355 1.557 0.000 0.000 0.000 -0.005 0.036 -0.029 0.000
C3 -1.821 -0.182 0.280 0.000 0.000 0.000 0.141 -0.036 0.402 0.000
O4 -2.565 0.472 -0.707 0.000 0.000 0.000 -0.037 -0.101 -0.025 0.000
C5 -2.256 -1.638 0.371 0.000 0.000 0.000 1.146 -1.698 3.093 0.000
F6 -3.638 -1.685 0.476 0.000 0.000 0.000 0.438 -0.056 0.079 0.000
C7 -0.355 -0.122 -0.099 0.000 0.000 0.000 0.018 -0.018 -0.020 0.000
C8 0.048 0.155 -1.402 0.000 0.000 0.000 -0.037 0.001 0.010 0.000
C9 1.399 0.161 -1.728 0.000 0.000 0.000 0.024 0.005 -0.028 0.000
C10 2.346 -0.117 -0.751 0.000 0.000 0.000 0.014 0.005 0.009 0.000
C11 3.807 -0.059 -1.084 0.000 0.000 0.000 0.004 -0.009 -0.007 0.000
F12 4.517 -0.942 -0.372 0.000 0.000 0.000 -0.008 0.008 -0.008 0.000
F13 4.324 1.151 -0.825 0.000 0.000 0.000 -0.004 -0.003 0.002 0.000
F14 4.038 -0.311 -2.377 0.000 0.000 0.000 0.000 -0.001 0.009 0.000
C15 1.952 -0.397 0.553 0.000 0.000 0.000 -0.014 0.003 0.006 0.000
C16 0.603 -0.400 0.875 0.000 0.000 0.000 0.006 0.007 -0.006 0.000
H17 -0.773 1.990 1.415 0.000 0.000 0.000 0.034 0.008 -0.010 0.000
H18 -2.470 2.316 1.005 0.000 0.000 0.000 0.000 0.006 -0.004 0.000
H19 -2.005 2.013 2.695 0.000 0.000 0.000 -0.002 0.004 -0.010 0.000
H20 -3.487 0.233 -0.558 0.000 0.000 0.000 0.004 0.029 0.003 0.000
H21 -1.697 -2.253 1.513 0.129 -0.141 0.263 -1.750 1.981 -3.709 0.740
H22 -1.970 -2.167 -0.537 0.000 0.000 0.000 0.073 -0.170 0.221 0.000
H23 -0.696 0.372 -2.153 0.000 0.000 0.000 0.003 -0.001 -0.001 0.000
H24 1.713 0.376 -2.738 0.000 0.000 0.000 -0.003 0.001 0.004 0.000
H25 2.694 -0.612 1.309 0.000 0.000 0.000 0.002 -0.002 -0.003 0.000
H26 0.286 -0.602 1.888 0.000 0.000 0.000 -0.008 -0.002 0.008 0.000

Sum of the work: 0.740 eV. Energy above the relaxed shape: 1.002 eV